Deprotonation enthalpies of C=CCC(O)CNC(C)=O (computed, isolated molecules, 298.15 K, ±0.5 kcal/mol)

ion formed	atom	deprotonation enthalpy (kcal/mol)
C=CCC(O)C[N-]C(C)=O	N	350.3
C=CCC([O-])CNC(C)=O	O	359.0
C=CCC(O)CNC([CH2-])=O	C	366.2